Effects of one substituent, computed (isolated molecules, 298.15 K, from a machine-learned potential, ±0.6 kcal/mol)

**Bond dissociation enthalpy**

substituent,molecule,product,bond dissociation enthalpy (kcal/mol)
dimethylamino,CCc1cccc2ccc(N(C)C)cc12,CCc1cc[c]c2ccc(N(C)C)cc12 + [H],113.1
cyclopropyl,CCc1cccc2ccc(C3CC3)cc12,CCc1cc[c]c2ccc(C3CC3)cc12 + [H],113.1
methyl,CCc1cccc2ccc(C)cc12,CCc1cc[c]c2ccc(C)cc12 + [H],113.1
ethyl,CCc1ccc2cccc(CC)c2c1,CCc1ccc2[c]ccc(CC)c2c1 + [H],113.1
acetamido,CCc1cccc2ccc(NC(C)=O)cc12,CCc1cc[c]c2ccc(NC(C)=O)cc12 + [H],113.1
tert-butyl,CCc1cccc2ccc(C(C)(C)C)cc12,CCc1cc[c]c2ccc(C(C)(C)C)cc12 + [H],113.1
aminomethyl,CCc1cccc2ccc(CN)cc12,CCc1cc[c]c2ccc(CN)cc12 + [H],113.2
hydroxy,CCc1cccc2ccc(O)cc12,CCc1cc[c]c2ccc(O)cc12 + [H],113.2
hydroxymethyl,CCc1cccc2ccc(CO)cc12,CCc1cc[c]c2ccc(CO)cc12 + [H],113.2
vinyl,C=Cc1ccc2cccc(CC)c2c1,C=Cc1ccc2[c]ccc(CC)c2c1 + [H],113.3
acetoxy,CCc1cccc2ccc(OC(C)=O)cc12,CCc1cc[c]c2ccc(OC(C)=O)cc12 + [H],113.3
fluoro,CCc1cccc2ccc(F)cc12,CCc1cc[c]c2ccc(F)cc12 + [H],113.3
carbamoyl,CCc1cccc2ccc(C(N)=O)cc12,CCc1cc[c]c2ccc(C(N)=O)cc12 + [H],113.3
ethynyl,C#Cc1ccc2cccc(CC)c2c1,C#Cc1ccc2[c]ccc(CC)c2c1 + [H],113.4
chloro,CCc1cccc2ccc(Cl)cc12,CCc1cc[c]c2ccc(Cl)cc12 + [H],113.4
bromo,CCc1cccc2ccc(Br)cc12,CCc1cc[c]c2ccc(Br)cc12 + [H],113.4
acetyl,CCc1cccc2ccc(C(C)=O)cc12,CCc1cc[c]c2ccc(C(C)=O)cc12 + [H],113.4
carboxy,CCc1cccc2ccc(C(=O)O)cc12,CCc1cc[c]c2ccc(C(=O)O)cc12 + [H],113.5
methylsulfonyl,CCc1cccc2ccc(S(C)(=O)=O)cc12,CCc1cc[c]c2ccc(S(C)(=O)=O)cc12 + [H],113.5
cyano,CCc1cccc2ccc(C#N)cc12,CCc1cc[c]c2ccc(C#N)cc12 + [H],113.6

**Hydrogenation of the C=C bond with [H][H]**

substituent,molecule,product,reaction enthalpy (kcal/mol)
nitro,O=[N+]([O-])C1C=CC1,O=[N+]([O-])C1CCC1,-34.5
fluoro,FC1C=CC1,FC1CCC1,-34.5
chloro,ClC1C=CC1,ClC1CCC1,-33.8
methylsulfonyl,CS(=O)(=O)C1C=CC1,CS(=O)(=O)C1CCC1,-33.8
ethynyl,C#CC1C=CC1,C#CC1CCC1,-33.5
trifluoromethyl,FC(F)(F)C1C=CC1,FC(F)(F)C1CCC1,-33.4
bromo,BrC1C=CC1,BrC1CCC1,-33.4
carboxy,O=C(O)C1C=CC1,O=C(O)C1CCC1,-33.4
acetyl,CC(=O)C1C=CC1,CC(=O)C1CCC1,-33.4
amino,NC1C=CC1,NC1CCC1,-33.3
fluoromethyl,FCC1C=CC1,FCC1CCC1,-32.8
propargyl,C#CCC1C=CC1,C#CCC1CCC1,-32.8
chloromethyl,ClCC1C=CC1,ClCC1CCC1,-32.6
methoxymethyl,COCC1C=CC1,COCC1CCC1,-32.6
benzyl,C1=CC(Cc2ccccc2)C1,c1ccc(CC2CCC2)cc1,-32.6
methylthio,CSC1C=CC1,CSC1CCC1,-32.5
formyl,O=CC1C=CC1,O=CC1CCC1,-32.5
difluoromethyl,FC(F)C1C=CC1,FC(F)C1CCC1,-32.5
hydroxymethyl,OCC1C=CC1,OCC1CCC1,-32.0
silyl,[SiH3]C1C=CC1,[SiH3]C1CCC1,-31.1

**Hydrolysis of the C(=O)-N bond with O**

substituent,molecule,product,reaction enthalpy (kcal/mol)
nitro,O=C(O)N(c1ccc(Cl)cc1)[N+](=O)[O-],O=C(O)O + O=[N+]([O-])Nc1ccc(Cl)cc1,-5.9
silyl,O=C(O)N([SiH3])c1ccc(Cl)cc1,O=C(O)O + [SiH3]Nc1ccc(Cl)cc1,2.3
cyanomethyl,N#CCN(C(=O)O)c1ccc(Cl)cc1,N#CCNc1ccc(Cl)cc1 + O=C(O)O,3.0
methyl,CN(C(=O)O)c1ccc(Cl)cc1,CNc1ccc(Cl)cc1 + O=C(O)O,3.6
ethyl,CCN(C(=O)O)c1ccc(Cl)cc1,CCNc1ccc(Cl)cc1 + O=C(O)O,4.1
H,O=C(O)Nc1ccc(Cl)cc1,Nc1ccc(Cl)cc1 + O=C(O)O,5.0